Vibrations, calculated (gas phase, harmonic)

**CS(=O)(=O)[C@@H]1CC[C@@H](S(C)(=O)=O)[C@@H](S(N)(=O)=O)C1, C8H17NO6S3**

Frequencies (harmonic, cm-1): 37, 44, 53, 91, 102, 127, 146, 162, 180, 193, 199, 208, 230, 234, 260, 281, 290, 309, 330, 359, 366, 394, 414, 450, 458, 479, 493, 506, 512, 529, 540, 590, 636, 682, 721, 765, 778, 781, 809, 863, 892, 912, 919, 960, 969, 973, 979, 993, 1022, 1044, 1087, 1106, 1114, 1130, 1171, 1178, 1190, 1200, 1222, 1242, 1261, 1281, 1316, 1333, 1338, 1343, 1353, 1356, 1361, 1373, 1388, 1393, 1401, 1415, 1460, 1462, 1462, 1465, 1492, 1498, 1506, 1603, 3016, 3042, 3043, 3063, 3063, 3067, 3084, 3086, 3100, 3136, 3138, 3167, 3168, 3179, 3183, 3494, 3634
Zero-point energy: 7.528 eV
Entropy at 298.15 K (vibrations below 60 cm^-1 counted as 60): 583.9 J/(mol K)
Rotational constants (GHz): 0.565, 0.220, 0.183

**CS(=O)(=O)[C@@H]1CC[C@@H](S(C)(=O)=O)[C@H](S(N)(=O)=O)C1, C8H17NO6S3**

Frequencies (harmonic, cm-1): 35, 47, 85, 100, 112, 121, 150, 166, 186, 202, 213, 215, 217, 230, 258, 272, 285, 314, 332, 350, 356, 395, 400, 420, 456, 469, 489, 502, 516, 522, 538, 557, 583, 671, 710, 754, 775, 791, 840, 862, 897, 927, 948, 966, 971, 980, 986, 1014, 1022, 1066, 1092, 1108, 1115, 1130, 1154, 1167, 1177, 1182, 1209, 1259, 1272, 1285, 1309, 1324, 1334, 1352, 1354, 1357, 1361, 1373, 1379, 1386, 1392, 1404, 1457, 1460, 1467, 1476, 1497, 1501, 1510, 1569, 3026, 3039, 3042, 3051, 3053, 3060, 3062, 3063, 3120, 3130, 3132, 3162, 3166, 3180, 3185, 3488, 3634
Zero-point energy: 7.518 eV
Entropy at 298.15 K (vibrations below 60 cm^-1 counted as 60): 581.2 J/(mol K)
Rotational constants (GHz): 0.537, 0.213, 0.170

**CS(=O)(=O)[C@@H]1CC[C@H](S(C)(=O)=O)[C@H](S(N)(=O)=O)C1, C8H17NO6S3**

Frequencies (harmonic, cm-1): 31, 41, 51, 76, 89, 115, 165, 175, 184, 194, 203, 216, 224, 240, 251, 275, 284, 306, 318, 336, 364, 389, 412, 418, 453, 457, 476, 505, 514, 528, 535, 579, 607, 622, 708, 730, 776, 789, 826, 875, 897, 914, 938, 949, 968, 976, 981, 990, 1014, 1067, 1083, 1094, 1110, 1149, 1157, 1165, 1180, 1190, 1221, 1244, 1262, 1296, 1314, 1330, 1339, 1348, 1356, 1358, 1361, 1369, 1383, 1389, 1402, 1410, 1454, 1457, 1464, 1475, 1492, 1494, 1508, 1592, 3025, 3034, 3040, 3066, 3067, 3072, 3083, 3086, 3124, 3129, 3146, 3167, 3170, 3186, 3200, 3541, 3657
Zero-point energy: 7.518 eV
Entropy at 298.15 K (vibrations below 60 cm^-1 counted as 60): 587.9 J/(mol K)
Rotational constants (GHz): 0.472, 0.256, 0.199

**CN(C)c1csc(S(C)(=O)=O)n1, C6H10N2O2S2**

Frequencies (harmonic, cm-1): 33, 60, 102, 106, 153, 199, 204, 221, 251, 260, 296, 304, 334, 369, 392, 486, 515, 552, 557, 573, 681, 719, 729, 777, 878, 915, 977, 979, 1021, 1085, 1104, 1130, 1168, 1180, 1193, 1252, 1312, 1350, 1371, 1388, 1445, 1456, 1459, 1464, 1482, 1498, 1504, 1512, 1522, 1587, 2977, 2993, 3062, 3088, 3103, 3138, 3170, 3172, 3182, 3270
Zero-point energy: 4.542 eV
Entropy at 298.15 K (vibrations below 60 cm^-1 counted as 60): 470.9 J/(mol K)
Rotational constants (GHz): 1.472, 0.457, 0.382

**C[C@@H]1[C@@H](N(C)[C@H]2CCC[C@@](CO)(NCCO)C2)C1([N+](=O)[O-])[N+](=O)[O-], C14H26N4O6**

Frequencies (harmonic, cm-1): 17, 26, 42, 46, 60, 75, 88, 92, 113, 119, 124, 139, 150, 172, 181, 191, 200, 230, 235, 238, 252, 269, 287, 302, 311, 322, 357, 372, 399, 404, 439, 443, 461, 466, 497, 514, 517, 538, 542, 566, 584, 598, 700, 741, 749, 793, 805, 822, 857, 862, 868, 889, 900, 907, 919, 943, 950, 962, 985, 1001, 1011, 1052, 1064, 1079, 1084, 1087, 1094, 1106, 1116, 1121, 1131, 1136, 1148, 1159, 1164, 1181, 1206, 1209, 1212, 1231, 1242, 1268, 1269, 1292, 1298, 1307, 1316, 1327, 1342, 1356, 1380, 1382, 1385, 1386, 1391, 1396, 1399, 1402, 1408, 1415, 1429, 1442, 1457, 1482, 1483, 1490, 1493, 1500, 1503, 1506, 1507, 1508, 1513, 1516, 1521, 1522, 1609, 1632, 2897, 2959, 3009, 3021, 3028, 3034, 3038, 3046, 3050, 3056, 3068, 3079, 3084, 3089, 3096, 3098, 3104, 3114, 3116, 3125, 3136, 3158, 3189, 3549, 3746, 3854
Zero-point energy: 11.533 eV
Entropy at 298.15 K (vibrations below 60 cm^-1 counted as 60): 699.9 J/(mol K)
Rotational constants (GHz): 0.491, 0.107, 0.105